Conformers (calculated, isolated molecules, atoms numbered as in the SMILES, hydrogens last, machine-learned potential, ±0.1 kcal/mol):

O=C(N[C@@H](O)N1CC[C@H](/C=N/O)C1)c1ccc2ncnnc2c1

| conformer | shape | relative energy (kcal/mol) |
| --- | --- | --- |
| 1 | O1-C2-N3-C4 -8°; C2-N3-C4-O5 59°; N3-C4-O5-H26 -59°; N3-C4-N6-C7 161°; C8-C9-C10-N11 6°; hydrogen bond O5-H···O1 2.04 Å | 0.00 |
| 2 | O1-C2-N3-C4 -8°; C2-N3-C4-O5 58°; N3-C4-O5-H26 -58°; N3-C4-N6-C7 -70°; C8-C9-C10-N11 123°; hydrogen bond O5-H···O1 2.02 Å | 0.19 |
| 3 | O1-C2-N3-C4 -7°; C2-N3-C4-O5 58°; N3-C4-O5-H26 -59°; N3-C4-N6-C7 166°; C8-C9-C10-N11 121°; hydrogen bond O5-H···O1 2.01 Å | 0.29 |
| 4 | O1-C2-N3-C4 -6°; C2-N3-C4-O5 57°; N3-C4-O5-H26 -59°; N3-C4-N6-C7 -71°; C8-C9-C10-N11 3°; hydrogen bond O5-H···O1 2.03 Å | 0.34 |
| 5 | O1-C2-N3-C4 -6°; C2-N3-C4-O5 57°; N3-C4-O5-H26 -58°; N3-C4-N6-C7 166°; C8-C9-C10-N11 -121°; hydrogen bond O5-H···O1 2.01 Å | 0.67 |

O=C(N[C@@H](O)N1CC[C@H](/C=N\O)C1)c1ccc2ncnnc2c1

| conformer | shape | relative energy (kcal/mol) |
| --- | --- | --- |
| 1 | O1-C2-N3-C4 -6°; C2-N3-C4-O5 59°; N3-C4-O5-H26 -60°; N3-C4-N6-C7 166°; C8-C9-C10-N11 169°; hydrogen bond O5-H···O1 2.05 Å | 0.00 |
| 2 | O1-C2-N3-C4 -6°; C2-N3-C4-O5 57°; N3-C4-O5-H26 -57°; N3-C4-N6-C7 165°; C8-C9-C10-N11 -55°; hydrogen bond O5-H···O1 2.00 Å | 0.64 |
| 3 | O1-C2-N3-C4 -5°; C2-N3-C4-O5 55°; N3-C4-O5-H26 -57°; N3-C4-N6-C7 -73°; C8-C9-C10-N11 129°; hydrogen bond O5-H···O1 2.00 Å | 0.80 |
| 4 | O1-C2-N3-C4 -6°; C2-N3-C4-O5 56°; N3-C4-O5-H26 -58°; N3-C4-N6-C7 168°; C8-C9-C10-N11 170°; hydrogen bond O5-H···O1 2.01 Å | 0.90 |
| 5 | O1-C2-N3-C4 -8°; C2-N3-C4-O5 57°; N3-C4-O5-H26 -56°; N3-C4-N6-C7 165°; C8-C9-C10-N11 176°; hydrogen bond O5-H···O1 1.99 Å | 1.36 |

O=C(N[C@@H](c1ccccc1)c1cccnc1)[C@H]1Cc2cn[nH]c2C1

| conformer | shape | relative energy (kcal/mol) |
| --- | --- | --- |
| 1 | O1-C2-N3-C4 21°; C2-N3-C4-C5 79°; N3-C4-C5-C6 71°; N3-C4-C11-C12 -159°; O1-C2-C17-C18 154° | 0.00 |
| 2 | O1-C2-N3-C4 21°; C2-N3-C4-C5 80°; N3-C4-C5-C6 71°; N3-C4-C11-C12 -165°; O1-C2-C17-C18 154° | 0.00 |
| 3 | O1-C2-N3-C4 -11°; C2-N3-C4-C5 156°; N3-C4-C5-C6 -28°; N3-C4-C11-C12 102°; O1-C2-C17-C18 -46° | 1.57 |
| 4 | O1-C2-N3-C4 7°; C2-N3-C4-C5 133°; N3-C4-C5-C6 85°; N3-C4-C11-C12 177°; O1-C2-C17-C18 -121° | 1.65 |